**Calculated electron affinities of radicals (isolated molecules, 298.15 K, machine-learned potential, ±0.03 eV)**

radical	anion	electron affinity (eV)
[O]CCc1cccc(Cc2ccccc2)c1	[O-]CCc1cccc(Cc2ccccc2)c1	2.316